Isomers, calculated (isolated molecules, 298.15 K, from a machine-learned potential, ±0.017 eV):

**C6H9ClO**

isomer	ΔH relative to the lowest isomer listed (eV)
C=C(C)[C@@H]1O[C@@H]1CCl	1.470
O=C[C@@H]1CCC[C@H]1Cl	0.042
O=C[C@@H]1CC[C@@H](Cl)C1	0.000

**C6H8O3S**

isomer	ΔH relative to the lowest isomer listed (eV)
COC(=O)[C@@H]1C=C1[S@@](C)=O	2.808
CC(=O)OCC#C[S@@](C)=O	2.244
O=C[C@@H](S)/C=C/CC(=O)O	0.000

**C11H13NO**

isomer	ΔH relative to the lowest isomer listed (eV)
C/N=C(\C=O)Cc1ccc(C)cc1	0.202
C/N=C(/C=O)Cc1ccc(C)cc1	0.000

**C7H13BrO**

isomer	ΔH relative to the lowest isomer listed (eV)
COCC[C@@H](Br)C1CC1	1.421
OCC[C@@H](Br)CC1CC1	1.024
OC[C@@H](Br)CCC1CC1	1.010
CC(C)(C)CO/C=C/Br	0.979
C=CC[C@@H](Br)CCCO	0.791
CC(=O)CCCCCBr	0.000